# Bond dissociation enthalpy by substituent (computed, isolated molecules, 298.15 K, from a machine-learned potential, ±2 kJ/mol)

substituent: molecule | product | bond dissociation enthalpy (kJ/mol)
cyclopropyl: CC(CCC1CC1)C(=O)N=[N+]=[N-] | CC([CH]CC1CC1)C(=O)N=[N+]=[N-] + [H] | 415
vinyl: C=CCCC(C)C(=O)N=[N+]=[N-] | C=CC[CH]C(C)C(=O)N=[N+]=[N-] + [H] | 418
H: CCC(C)C(=O)N=[N+]=[N-] | C[CH]C(C)C(=O)N=[N+]=[N-] + [H] | 415
carbamoyl: CC(CCC(N)=O)C(=O)N=[N+]=[N-] | CC([CH]CC(N)=O)C(=O)N=[N+]=[N-] + [H] | 417
trifluoromethyl: CC(CCC(F)(F)F)C(=O)N=[N+]=[N-] | CC([CH]CC(F)(F)F)C(=O)N=[N+]=[N-] + [H] | 421
aminomethyl: CC(CCCN)C(=O)N=[N+]=[N-] | CC([CH]CCN)C(=O)N=[N+]=[N-] + [H] | 409
tert-butyl: CC(CCC(C)(C)C)C(=O)N=[N+]=[N-] | CC([CH]CC(C)(C)C)C(=O)N=[N+]=[N-] + [H] | 413
hydroxymethyl: CC(CCCO)C(=O)N=[N+]=[N-] | CC([CH]CCO)C(=O)N=[N+]=[N-] + [H] | 409

methylsulfonyl: C#CCNC(=O)NCS(C)(=O)=O | C#CC[NH] + CS(=O)(=O)CN[C]=O | 404
phenyl: C#CCNC(=O)NCc1ccccc1 | C#CC[NH] + O=[C]NCc1ccccc1 | 394
methylthio: C#CCNC(=O)NCSC | C#CC[NH] + CSCN[C]=O | 394
mercapto: C#CCNC(=O)NCS | C#CC[NH] + O=[C]NCS | 400
acetyl: C#CCNC(=O)NCC(C)=O | C#CC[NH] + CC(=O)CN[C]=O | 396
ethyl: C#CCNC(=O)NCCC | C#CC[NH] + CCCN[C]=O | 391
vinyl: C#CCNC(=O)NCC=C | C#CC[NH] + C=CCN[C]=O | 392
carboxy: C#CCNC(=O)NCC(=O)O | C#CC[NH] + O=[C]NCC(=O)O | 396

methylsulfonyl: CS(=O)(=O)COc1cccc(C2CC2)c1 | CS(=O)(=O)COc1c[c]cc(C2CC2)c1 + [H] | 472
chloro: ClCOc1cccc(C2CC2)c1 | ClCOc1c[c]cc(C2CC2)c1 + [H] | 471
methyl: CCOc1cccc(C2CC2)c1 | CCOc1c[c]cc(C2CC2)c1 + [H] | 470
ethyl: CCCOc1cccc(C2CC2)c1 | CCCOc1c[c]cc(C2CC2)c1 + [H] | 470
mercapto: SCOc1cccc(C2CC2)c1 | SCOc1c[c]cc(C2CC2)c1 + [H] | 467
benzyl: c1ccc(CCOc2cccc(C3CC3)c2)cc1 | [c]1cc(OCCc2ccccc2)cc(C2CC2)c1 + [H] | 470
aminomethyl: NCCOc1cccc(C2CC2)c1 | NCCOc1c[c]cc(C2CC2)c1 + [H] | 470
dimethylamino: CN(C)COc1cccc(C2CC2)c1 | CN(C)COc1c[c]cc(C2CC2)c1 + [H] | 466